Bond lengths and angles of CN(/C=C/CC(=O)O)CC(N)=O, computed (gas phase, atoms numbered as in the SMILES, hydrogens last):

bond	length (Å)
C1-N2	1.447
N2-C3	1.380
C3=C4	1.341
C4-C5	1.493
C5-C6	1.513
C6=O7	1.205
C6-O8	1.346
N2-C9	1.448
C9-C10	1.531
C10-N11	1.354
C10=O12	1.217
C1-H13	1.096
C1-H14	1.089
C1-H15	1.087
C3-H16	1.086
C4-H17	1.081
C5-H18	1.089
C5-H19	1.093
O8-H20	0.966
C9-H21	1.092
C9-H22	1.088
N11-H23	1.008
N11-H24	1.004

angle	value (degrees)
C1-N2-C3	117.1
C1-N2-C9	115.5
C3-N2-C9	115.8
N2-C3-C4	127.1
C3-C4-C5	121.2
C4-C5-C6	111.5
C5-C6-O7	125.7
C5-C6-O8	111.9
O7-C6-O8	122.5
N2-C9-C10	117.1
C9-C10-N11	117.0
C9-C10-O12	119.8
N11-C10-O12	123.2